## Calculated electron affinities of radicals (gas phase, 298.15 K, ±0.4 kcal/mol)

| radical | anion | electron affinity (kcal/mol) |
| --- | --- | --- |
| C1C[N]CCOC1 | C1C[N-]CCOC1 | 21.6 |
| C1C[N]CCCSC1 | C1C[N-]CCCSC1 | 22.1 |
| C1C[N]CNC1 | C1C[N-]CNC1 | 22.5 |